Calculated positions (Å), relaxed molecules. Atoms in the order of the SMILES, hydrogens last

**C=C(C)N(CC(=O)O)C(=O)O**

atom x y z
C1 -1.672 0.878 0.791
C2 -1.216 0.300 -0.325
C3 -2.099 0.057 -1.512
N4 0.163 -0.025 -0.459
C5 1.132 0.691 0.335
C6 1.451 0.003 1.644
O7 1.023 -1.058 2.002
O8 2.306 0.750 2.369
C9 0.550 -1.165 -1.112
O10 -0.174 -1.965 -1.651
O11 1.898 -1.298 -1.102
H12 -2.703 1.191 0.837
H13 -1.064 1.029 1.669
H14 -1.603 0.362 -2.431
H15 -3.013 0.634 -1.392
H16 -2.348 -0.995 -1.611
H17 0.750 1.687 0.542
H18 2.064 0.800 -0.214
H19 2.489 0.253 3.177
H20 2.065 -2.130 -1.557

**COCCSC(=O)CC(=O)OC**

atom x y z
C1 2.665 2.624 -1.108
O2 2.056 1.605 -1.866
C3 0.652 1.662 -1.782
C4 0.087 0.468 -2.513
S5 0.460 -1.089 -1.683
C6 -0.903 -1.134 -0.564
O7 -1.737 -0.267 -0.477
C8 -0.948 -2.405 0.264
C9 -1.470 -2.129 1.652
O10 -2.454 -2.623 2.131
O11 -0.673 -1.263 2.291
C12 -1.122 -0.905 3.604
H13 3.738 2.530 -1.242
H14 2.346 3.614 -1.449
H15 2.422 2.523 -0.047
H16 0.324 1.655 -0.737
H17 0.282 2.584 -2.248
H18 0.520 0.399 -3.508
H19 -0.996 0.544 -2.587
H20 0.043 -2.855 0.323
H21 -1.625 -3.104 -0.222
H22 -0.402 -0.182 3.971
H23 -2.116 -0.470 3.551
H24 -1.149 -1.783 4.244